Computed tautomeric equilibria (gas phase, 298.15 K, ±0.02 eV)

tautomer A,tautomer B,ΔH (A to B) (eV),ΔG (A to B) (eV),B at equilibrium (%)
O=C(O)C1C=CC2=C(Cl)C=NC2=C1,O=C(O)c1ccc2c(Cl)c[nH]c2c1,-1.519,-1.508,>99
OC(O)=c1ccc2c(c1)N=CC=2Cl,O=C(O)c1ccc2c(Cl)c[nH]c2c1,-1.767,-1.760,>99
OC(O)=c1ccc2c(c1)N=CC=2F,O=C(O)c1ccc2c(F)c[nH]c2c1,-1.763,-1.759,>99
O=C(O)C1C=CC2=C(F)C=NC2=C1,O=C(O)c1ccc2c(F)c[nH]c2c1,-1.484,-1.476,>99
O=C(O)C1=CC2=C(CC1)C(=O)C=N2,O=C(O)c1ccc2c(O)c[nH]c2c1,-1.463,-1.486,>99
O=C(O)C1=CC2=NCC(=O)C2=CC1,O=C(O)c1ccc2c(O)c[nH]c2c1,-0.959,-0.987,>99
O=C(O)C1=CCC2C(=O)C=NC2=C1,O=C(O)c1ccc2c(O)c[nH]c2c1,-1.216,-1.254,>99
O=C(O)C1=CCC2=C(C1)N=CC2=O,O=C(O)c1ccc2c(O)c[nH]c2c1,-1.407,-1.429,>99
OC(O)=C1C=C2N=CC(=S)C2=CC1,O=C(O)c1ccc2c(S)c[nH]c2c1,-2.441,-2.428,>99
O=C(O)C1=CCC2C(=S)C=NC2=C1,O=C(O)c1ccc2c(S)c[nH]c2c1,-1.691,-1.701,>99
O=C(O)c1ccc2c(c1)NCC2=S,O=C(O)c1ccc2c(S)c[nH]c2c1,-0.464,-0.479,>99
OC(O)=C1C=CC2=C(C1)N=CC2=S,O=C(O)c1ccc2c(S)c[nH]c2c1,-2.770,-2.747,>99
OC=C1C=Nc2cc(Br)ccc21,O=Cc1c[nH]c2cc(Br)ccc12,-0.689,-0.684,>99
O=CC1C=Nc2cc(Br)ccc21,O=Cc1c[nH]c2cc(Br)ccc12,-0.746,-0.724,>99
O=C(O)c1ccc2c(c1)N=CC2=CO,O=Cc1c[nH]c2cc(C(=O)O)ccc12,-0.712,-0.709,>99
O=CC1=c2ccc(=C(O)O)cc2N=C1,O=Cc1c[nH]c2cc(C(=O)O)ccc12,-1.827,-1.818,>99
O=CC1=C2C=CC(C(=O)O)C=C2N=C1,O=Cc1c[nH]c2cc(C(=O)O)ccc12,-1.688,-1.667,>99
O=CC1C=Nc2cc(C(=O)O)ccc21,O=Cc1c[nH]c2cc(C(=O)O)ccc12,-0.781,-0.758,>99
O=CC1C=Nc2cc(C(F)(F)F)ccc21,O=Cc1c[nH]c2cc(C(F)(F)F)ccc12,-0.778,-0.758,>99
OC=C1C=Nc2cc(C(F)(F)F)ccc21,O=Cc1c[nH]c2cc(C(F)(F)F)ccc12,-0.711,-0.708,>99
O=CC1C=Nc2cc(CO)ccc21,O=Cc1c[nH]c2cc(CO)ccc12,-0.729,-0.709,>99
OC=C1C=Nc2cc(CO)ccc21,O=Cc1c[nH]c2cc(CO)ccc12,-0.682,-0.678,>99
OC=C1C=Nc2cc(Cc3ccccc3)ccc21,O=Cc1c[nH]c2cc(Cc3ccccc3)ccc12,-0.691,-0.691,>99
O=CC1C=Nc2cc(Cc3ccccc3)ccc21,O=Cc1c[nH]c2cc(Cc3ccccc3)ccc12,-0.736,-0.719,>99
O=CC1C=Nc2cc(F)ccc21,O=Cc1c[nH]c2cc(F)ccc12,-0.728,-0.705,>99
OC=C1C=Nc2cc(F)ccc21,O=Cc1c[nH]c2cc(F)ccc12,-0.680,-0.674,>99
O=[N+]([O-])c1ccc2c(c1)N=CC2=CO,O=Cc1c[nH]c2cc([N+](=O)[O-])ccc12,-0.721,-0.716,>99
O=CC1C=Nc2cc([N+](=O)[O-])ccc21,O=Cc1c[nH]c2cc([N+](=O)[O-])ccc12,-0.805,-0.782,>99
O=CC1C=CC2=C(c3ccccc3)C=NC2=C1,O=Cc1ccc2c(-c3ccccc3)c[nH]c2c1,-1.560,-1.535,>99
OC=c1ccc2c(c1)N=CC=2c1ccccc1,O=Cc1ccc2c(-c3ccccc3)c[nH]c2c1,-1.263,-1.263,>99
O=Cc1ccc2c(c1)N=CC2c1ccccc1,O=Cc1ccc2c(-c3ccccc3)c[nH]c2c1,-0.604,-0.602,>99